Computed isomers (gas phase, 298.15 K)

**C9H15N7O2S2 (±0.3 kcal/mol)**

isomer: ΔH relative to the lowest isomer listed (kcal/mol)
N#C[C@@H]1C[C@@H]1S(=O)(=O)N[C@H](CN)N(CN)c1csnn1: 1.6
N#C[C@@H]1C[C@@H]1S(=O)(=O)N[C@@H](CN)N(CN)c1csnn1: 0.3
N#C[C@@H]1C[C@H]1S(=O)(=O)N[C@@H](CN)N(CN)c1csnn1: 0.0
N#C[C@@H]1C[C@H]1S(=O)(=O)N[C@H](CN)N(CN)c1csnn1: 0.8

**C4H4F3NO4 (±0.2 kcal/mol)**

O=C(O)/C(COC(F)(F)F)=N\O: 1.9
O=C(O)/C(COC(F)(F)F)=N/O: 0.0

**C2H4S2 (±0.2 kcal/mol)**

S/C=C\S: 1.3
CSC=S: 0.0

**C17H30N2O3 (±0.3 kcal/mol)**

CN(C)[C@@]1(C)[C@H]2CCN[C@H]2C[C@@H](C[C@@H]2CCOC2)[C@@H]1C(=O)O: 0.0
CN(C)[C@@]1(C)[C@@H]2CCN[C@@H]2C[C@@H](C[C@H]2CCOC2)[C@@H]1C(=O)O: 1.4
CN(C)[C@@]1(C)[C@@H]2CCN[C@H]2C[C@H](C[C@@H]2CCOC2)[C@H]1C(=O)O: 3.4
CN(C)[C@@]1(C)[C@H]2CCN[C@@H]2C[C@@H](C[C@@H]2CCOC2)[C@@H]1C(=O)O: 5.0

**C6H10O4Si (±0.2 kcal/mol)**

COC(=O)[C@@H](O)/C=C\C(=O)[SiH3]: 3.1
COC(=O)[C@@H](O)/C=C/C(=O)[SiH3]: 0.0

**C12H20BBrN2O5SSi (±0.3 kcal/mol)**

C#C[C@@]1(C(N)=O)[C@@H](NS(=O)(=O)C2CC2)[C@]1(Br)B(O)O[Si](C)(C)C: 0.4
C#C[C@@]1(C(N)=O)[C@H](NS(=O)(=O)C2CC2)[C@]1(Br)B(O)O[Si](C)(C)C: 0.0
C#C[C@@]1(C(N)=O)[C@@H](NS(=O)(=O)C2CC2)[C@@]1(Br)B(O)O[Si](C)(C)C: 2.7
C#C[C@@]1(C(N)=O)[C@H](NS(=O)(=O)C2CC2)[C@@]1(Br)B(O)O[Si](C)(C)C: 2.8

**C8H9N3O2 (±0.6 kcal/mol)**

Nc1ccc(/C=N/C[N+](=O)[O-])cc1: 100.1
CC(=O)Nc1cccnc1C(N)=O: 0.0

**C10H15ClN2O (±0.6 kcal/mol)**

C[C@@H](Oc1ccnc(Cl)n1)C(C)(C)C: 0.0
CNc1cc([C@@](C)(CCl)OC)ccn1: 14.2